Reaction energies, computed (isolated molecules, 298.15 K, machine-learned potential, ±1 kcal/mol):

{"reaction": "CN(C)COC(=O)c1cccc([N+](=O)[O-])c1 + O[N+](=O)[O-] (nitric acid) ⇌ CN(C)COC(=O)c1cc([N+](=O)[O-])ccc1[N+](=O)[O-] + O (water)", "type": "nitration of the aromatic ring with nitric acid", "heat_of_reaction_kcal_per_mol": -22.1, "gibbs_energy_of_reaction_kcal_per_mol": -20.4}